## Bonds broken and formed (calculated, gas phase, 298.15 K, bond dissociation enthalpies in kcal/mol, machine-learned potential, ±0.6 kcal/mol)

CS(=O)(=O)c1cocc1CN + hydrogen fluoride (F) → NCF + CS(=O)(=O)c1ccoc1; broken C-C in CS(=O)(=O)c1cocc1CN 106.9, F-H in hydrogen fluoride (F) 136.3; formed C-F in NCF 113.6, C-H in CS(=O)(=O)c1ccoc1 121.7; ΔH 243.2 - 235.3 = 7.9 kcal/mol

CC(=O)OCOC=COC(F)(F)F + hydrogen sulfide (S) → CC(=O)OS + COC=COC(F)(F)F; broken O-C in CC(=O)OCOC=COC(F)(F)F 90.3, S-H in hydrogen sulfide (S) 90.9; formed O-S in CC(=O)OS 61.0, C-H in COC=COC(F)(F)F 97.7; ΔH 181.2 - 158.7 = 22.5 kcal/mol